# Conformers of C=C[C@@H](CCO)OC/C=C\SC (calculated, isolated molecules, atoms numbered as in the SMILES, hydrogens last, ±0.4 kJ/mol)

conformer: shape | ΔE (kJ/mol)
1: C1-C2-C3-C4 117°; C2-C3-C4-C5 177°; C3-C4-C5-O6 -75°; C4-C5-O6-H21 47°; C2-C3-O7-C8 67°; hydrogen bond O6-H···O7 1.98 Å | 0.00
2: C1-C2-C3-C4 117°; C2-C3-C4-C5 180°; C3-C4-C5-O6 -74°; C4-C5-O6-H21 47°; C2-C3-O7-C8 63°; hydrogen bond O6-H···O7 1.97 Å | 2.09
3: C1-C2-C3-C4 2°; C2-C3-C4-C5 -177°; C3-C4-C5-O6 -71°; C4-C5-O6-H21 56°; C2-C3-O7-C8 -57°; hydrogen bond O6-H···O7 2.05 Å | 9.84
4: C1-C2-C3-C4 106°; C2-C3-C4-C5 59°; C3-C4-C5-O6 65°; C4-C5-O6-H21 -45°; C2-C3-O7-C8 156°; hydrogen bond O6-H···O7 1.97 Å | 11.23
5: C1-C2-C3-C4 -109°; C2-C3-C4-C5 -171°; C3-C4-C5-O6 180°; C4-C5-O6-H21 67°; C2-C3-O7-C8 82° | 12.74